Conformers, computed (isolated molecules, atoms numbered as in the SMILES, hydrogens last, ±0.004 eV)

N[C@]12CC[C@H]1C[C@@H](OC(F)(F)F)N2

conformer: shape, energy above the lowest (eV)
1: H14-N1-C2-C3 48°; C6-C7-O8-C9 -158°; C7-O8-C9-F10 -56°, 0.000
2: H14-N1-C2-C3 48°; C6-C7-O8-C9 -103°; C7-O8-C9-F10 -64°, 0.031
3: H14-N1-C2-C3 -56°; C6-C7-O8-C9 -101°; C7-O8-C9-F10 177°, 0.054
4: H14-N1-C2-C3 55°; C6-C7-O8-C9 -153°; C7-O8-C9-F10 -177°, 0.209
5: H14-N1-C2-C3 56°; C6-C7-O8-C9 -101°; C7-O8-C9-F10 177°, 0.236

N[C@]12CC[C@@H]1C[C@H](OC(F)(F)F)N2

1: H14-N1-C2-C3 -62°; C6-C7-O8-C9 94°; C7-O8-C9-F10 65°, 0.000
2: H14-N1-C2-C3 32°; C6-C7-O8-C9 94°; C7-O8-C9-F10 -177°, 0.004
3: H14-N1-C2-C3 177°; C6-C7-O8-C9 90°; C7-O8-C9-F10 -179°, 0.132

N[C@]12CC[C@@H]1C[C@@H](OC(F)(F)F)N2

1: H14-N1-C2-C3 -62°; C6-C7-O8-C9 -154°; C7-O8-C9-F10 -52°, 0.000
2: H14-N1-C2-C3 22°; C6-C7-O8-C9 -153°; C7-O8-C9-F10 -173°, 0.048
3: H14-N1-C2-C3 19°; C6-C7-O8-C9 -101°; C7-O8-C9-F10 57°, 0.161
4: H14-N1-C2-C3 177°; C6-C7-O8-C9 -104°; C7-O8-C9-F10 177°, 0.162
5: H14-N1-C2-C3 177°; C6-C7-O8-C9 59°; C7-O8-C9-F10 59°, 0.163